Bond lengths and angles, computed (isolated molecules, atoms numbered as in the SMILES, hydrogens last)

**C1CC[C@@H]2[C@H](CC1)O[C@H]2C[C@@H]1CCCSCC1**

{"bond": "C1-C2", "length_angstrom": 1.527}
{"bond": "C2-C3", "length_angstrom": 1.530}
{"bond": "C3-C4", "length_angstrom": 1.515}
{"bond": "C4-C5", "length_angstrom": 1.541}
{"bond": "C5-C6", "length_angstrom": 1.510}
{"bond": "C6-C7", "length_angstrom": 1.529}
{"bond": "C5-O8", "length_angstrom": 1.448}
{"bond": "O8-C9", "length_angstrom": 1.448}
{"bond": "C9-C10", "length_angstrom": 1.509}
{"bond": "C10-C11", "length_angstrom": 1.531}
{"bond": "C11-C12", "length_angstrom": 1.538}
{"bond": "C12-C13", "length_angstrom": 1.529}
{"bond": "C13-C14", "length_angstrom": 1.521}
{"bond": "C14-S15", "length_angstrom": 1.809}
{"bond": "S15-C16", "length_angstrom": 1.809}
{"bond": "C16-C17", "length_angstrom": 1.525}
{"bond": "C7-C1", "length_angstrom": 1.527}
{"bond": "C17-C11", "length_angstrom": 1.532}
{"bond": "C9-C4", "length_angstrom": 1.536}

{"angle": "C2-C1-C7", "value_degrees": 116.3}
{"angle": "C1-C2-C3", "value_degrees": 114.2}
{"angle": "C2-C3-C4", "value_degrees": 113.4}
{"angle": "C3-C4-C5", "value_degrees": 119.5}
{"angle": "C3-C4-C9", "value_degrees": 118.3}
{"angle": "C5-C4-C9", "value_degrees": 84.9}
{"angle": "C4-C5-C6", "value_degrees": 118.1}
{"angle": "C4-C5-O8", "value_degrees": 91.4}
{"angle": "C6-C5-O8", "value_degrees": 112.7}
{"angle": "C5-C6-C7", "value_degrees": 112.1}
{"angle": "C6-C7-C1", "value_degrees": 114.6}
{"angle": "C5-O8-C9", "value_degrees": 91.6}
{"angle": "O8-C9-C10", "value_degrees": 112.5}
{"angle": "O8-C9-C4", "value_degrees": 91.6}

**C1CC[C@@H]2O[C@@H]3CC[C@H]3C[C@H]2C1**

{"bond": "C1-C2", "length_angstrom": 1.525}
{"bond": "C2-C3", "length_angstrom": 1.526}
{"bond": "C3-C4", "length_angstrom": 1.514}
{"bond": "C4-O5", "length_angstrom": 1.433}
{"bond": "O5-C6", "length_angstrom": 1.402}
{"bond": "C6-C7", "length_angstrom": 1.530}
{"bond": "C7-C8", "length_angstrom": 1.566}
{"bond": "C8-C9", "length_angstrom": 1.547}
{"bond": "C9-C10", "length_angstrom": 1.508}
{"bond": "C10-C11", "length_angstrom": 1.541}
{"bond": "C11-C12", "length_angstrom": 1.526}
{"bond": "C12-C1", "length_angstrom": 1.525}
{"bond": "C11-C4", "length_angstrom": 1.545}
{"bond": "C9-C6", "length_angstrom": 1.511}

{"angle": "C2-C1-C12", "value_degrees": 110.8}
{"angle": "C1-C2-C3", "value_degrees": 111.2}
{"angle": "C2-C3-C4", "value_degrees": 111.0}
{"angle": "C3-C4-O5", "value_degrees": 107.7}
{"angle": "C3-C4-C11", "value_degrees": 110.8}
{"angle": "O5-C4-C11", "value_degrees": 114.1}
{"angle": "C4-O5-C6", "value_degrees": 106.1}
{"angle": "O5-C6-C7", "value_degrees": 126.2}
{"angle": "O5-C6-C9", "value_degrees": 114.7}
{"angle": "C7-C6-C9", "value_degrees": 88.9}
{"angle": "C6-C7-C8", "value_degrees": 85.0}
{"angle": "C7-C8-C9", "value_degrees": 86.4}
{"angle": "C8-C9-C10", "value_degrees": 133.8}
{"angle": "C8-C9-C6", "value_degrees": 86.3}